Reaction enthalpies from bond strengths, computed (gas phase, 298.15 K, bond dissociation enthalpies in kcal/mol, ±0.4 kcal/mol):

CC(C=O)CN + S (hydrogen sulfide) -> CC(C=O)CS + N (ammonia)
Broken: C-N in CC(C=O)CN 86.8, S-H in S (hydrogen sulfide) 90.9
Formed: C-S in CC(C=O)CS 75.4, N-H in N (ammonia) 107.2
ΔH = 177.7 - 182.6 = -4.9 kcal/mol